Electron affinities of radicals, calculated (gas phase, 298.15 K, ±2 kJ/mol)

radical	anion	electron affinity (kJ/mol)
CC([CH]C(=O)O)CN(C)C	CC([CH-]C(=O)O)CN(C)C	169
CC([CH]C(=O)O)C[N+](=O)[O-]	CC([CH-]C(=O)O)C[N+](=O)[O-]	227
CC([CH]C(=O)O)CS(C)(=O)=O	CC([CH-]C(=O)O)CS(C)(=O)=O	230
CC([CH]S(C)(=O)=O)CC(=O)O	CC([CH-]S(C)(=O)=O)CC(=O)O	240
[CH2]S(=O)(=O)CC(C)CC(=O)O	[CH2-]S(=O)(=O)CC(C)CC(=O)O	271
CC(CC([O])=O)CN(C)C	CC(CC(=O)[O-])CN(C)C	326
CC(CC([O])=O)C[N+](=O)[O-]	CC(CC(=O)[O-])C[N+](=O)[O-]	376
CC(CC([O])=O)CS(C)(=O)=O	CC(CC(=O)[O-])CS(C)(=O)=O	389